# Conformers, calculated (gas phase, atoms numbered as in the SMILES, hydrogens last, from a machine-learned potential, ±0.004 eV)

## N[C@H](CO)Oc1ccccc1

conformer: shape, ΔE (eV)
- 1: H12-N1-C2-C3 68°; N1-C2-C3-O4 60°; C2-C3-O4-H17 -45°; N1-C2-O5-C6 -73°; C2-O5-C6-C7 174°, 0.000
- 2: H12-N1-C2-C3 69°; N1-C2-C3-O4 64°; C2-C3-O4-H17 -47°; N1-C2-O5-C6 -159°; C2-O5-C6-C7 -2°, 0.022
- 3: H12-N1-C2-C3 63°; N1-C2-C3-O4 -179°; C2-C3-O4-H17 51°; N1-C2-O5-C6 -72°; C2-O5-C6-C7 113°, 0.032
- 4: H12-N1-C2-C3 67°; N1-C2-C3-O4 -44°; C2-C3-O4-H17 78°; N1-C2-O5-C6 -69°; C2-O5-C6-C7 169°, 0.104
- 5: H12-N1-C2-C3 -75°; N1-C2-C3-O4 180°; C2-C3-O4-H17 53°; N1-C2-O5-C6 -77°; C2-O5-C6-C7 11°, 0.107

## C#C/C=C\Cc1ccc(Cl)cc1

- 1: C3-C4-C5-C6 111°; C4-C5-C6-C7 -65°, 0.000
- 2: C3-C4-C5-C6 -108°; C4-C5-C6-C7 -110°, 0.001

## COc1ccc(-c2cccc(P(C)C)c2)cc1

- 1: C1-O2-C3-C4 180°; C5-C6-C7-C8 -141°; C10-C11-P12-C13 -125°, 0.000
- 2: C1-O2-C3-C4 -179°; C5-C6-C7-C8 -38°; C10-C11-P12-C13 -131°, 0.000
- 3: C1-O2-C3-C4 -179°; C5-C6-C7-C8 -37°; C10-C11-P12-C13 -51°, 0.002
- 4: C1-O2-C3-C4 -1°; C5-C6-C7-C8 -39°; C10-C11-P12-C13 -52°, 0.005
- 5: C1-O2-C3-C4 -1°; C5-C6-C7-C8 -142°; C10-C11-P12-C13 -77°, 0.006

## C#C[C@]1(C=O)C[C@H]2CCCC[C@@H]2CN1

- 1: C2-C3-C4-O5 -107°; C2 on C3 axial; C4 on C3 equatorial; C8 on C7 equatorial; C11 on C12 equatorial; C6 on C7 equatorial; C13 on C12 equatorial, 0.000
- 2: C2-C3-C4-O5 -12°; C2 on C3 axial; C4 on C3 equatorial; C8 on C7 equatorial; C11 on C12 equatorial; C6 on C7 equatorial; C13 on C12 equatorial, 0.001
- 3: C2-C3-C4-O5 110°, 0.235
- 4: C2-C3-C4-O5 -127°, 0.280
- 5: C2-C3-C4-O5 116°, 0.290

## C#C[C@]1(C=O)C[C@@H]2CCCC[C@H]2CN1

- 1: C2-C3-C4-O5 -110°; C2 on C3 equatorial; C4 on C3 axial; C8 on C7 equatorial; C11 on C12 equatorial; C6 on C7 equatorial; C13 on C12 equatorial, 0.000
- 2: C2-C3-C4-O5 110°, 0.216
- 3: C2-C3-C4-O5 140°; hydrogen bond N14-H···O5 2.17 Å, 0.225
- 4: C2-C3-C4-O5 -135°, 0.264
- 5: C2-C3-C4-O5 109°, 0.265

## C#C[C@]1(C=O)C[C@@H]2CCCC[C@@H]2CN1

- 1: C2-C3-C4-O5 108°; C2 on C3 equatorial; C4 on C3 axial; C8 on C7 equatorial; C11 on C12 axial; C6 on C7 axial; C13 on C12 equatorial, 0.000
- 2: C2-C3-C4-O5 138°; hydrogen bond N14-H···O5 2.17 Å, 0.169
- 3: C2-C3-C4-O5 -104°, 0.231